## Enthalpies of isomers (calculated, isolated molecules, 298.15 K, ±0.2 kcal/mol)

### C4H3F4N

{"isomer": "F/C=C/C=N/C(F)(F)F", "delta_h_relative_to_the_lowest_isomer_listed_kcal_per_mol": 0.0}
{"isomer": "F/C=C\\C=N\\C(F)(F)F", "delta_h_relative_to_the_lowest_isomer_listed_kcal_per_mol": 0.3}
{"isomer": "F/C=C/C=N\\C(F)(F)F", "delta_h_relative_to_the_lowest_isomer_listed_kcal_per_mol": 2.3}
{"isomer": "F/C=C\\C=N/C(F)(F)F", "delta_h_relative_to_the_lowest_isomer_listed_kcal_per_mol": 2.7}

### C3H7FN2

{"isomer": "C/N=C(\\N)CF", "delta_h_relative_to_the_lowest_isomer_listed_kcal_per_mol": 0.0}
{"isomer": "C/N=C(/N)CF", "delta_h_relative_to_the_lowest_isomer_listed_kcal_per_mol": 2.6}

### C10H12N2O2

{"isomer": "CN(/C=C/[N+](=O)[O-])Cc1ccccc1", "delta_h_relative_to_the_lowest_isomer_listed_kcal_per_mol": 0.0}
{"isomer": "CN(/C=C\\[N+](=O)[O-])Cc1ccccc1", "delta_h_relative_to_the_lowest_isomer_listed_kcal_per_mol": 5.8}

### C9H14N4O2S2

{"isomer": "O=C(SC[C@@H](O)[C@H]1CCCCN1)c1nnns1", "delta_h_relative_to_the_lowest_isomer_listed_kcal_per_mol": 0.0}
{"isomer": "O=C(SC[C@@H](O)[C@@H]1CCCCN1)c1nnns1", "delta_h_relative_to_the_lowest_isomer_listed_kcal_per_mol": 1.8}